Calculated electron affinities of radicals (gas phase, 298.15 K, ±0.5 kcal/mol):

radical	anion	electron affinity (kcal/mol)
C=CC1(B(O)OCCO)CCCC(N[NH])C1	C=CC1(B(O)OCCO)CCCC(N[NH-])C1	6.6
[CH2]C(=O)Nc1ccc(C2CC2)nc1	[CH2-]C(=O)Nc1ccc(C2CC2)nc1	46.8
CC1C[C](S(C)(=O)=O)CO1	CC1C[C-](S(C)(=O)=O)CO1	47.7
[CH2]C(=O)OCOC(=O)NC	[CH2-]C(=O)OCOC(=O)NC	47.8
[CH2]S(=O)(=O)C1COC(C)C1	[CH2-]S(=O)(=O)C1COC(C)C1	54.8
C#CC1=NC(OC)=C[N]1	C#Cc1nc(OC)c[n-]1	55.7
CC(=O)[N]c1ccc(C2CC2)nc1	CC(=O)[N-]c1ccc(C2CC2)nc1	63.7
C[N]C(=O)OCOC(C)=O	C[N-]C(=O)OCOC(C)=O	67.7
[O]CSCCO	[O-]CSCCO	69.1
[C]#Cc1nc(OC)c[nH]1	[C-]#Cc1nc(OC)c[nH]1	70.0
[C]#Cc1nc(SC)cc(N(C)C)n1	[C-]#Cc1nc(SC)cc(N(C)C)n1	79.5